Computed conformers (isolated molecules, atoms numbered as in the SMILES, hydrogens last, from a machine-learned potential, ±0.4 kJ/mol)

N[C@H](CC(=O)O)C(=O)NCC(F)(F)F:

| conformer | shape | relative energy (kJ/mol) |
| --- | --- | --- |
| 1 | H15-N1-C2-C3 45°; N1-C2-C3-C4 -63°; C2-C3-C4-O5 10°; C3-C4-O6-H20 -180°; N1-C2-C7-O8 161°; hydrogen bond N1-H···O5 2.25 Å | 0.0 |
| 2 | H15-N1-C2-C3 -74°; N1-C2-C3-C4 -63°; C2-C3-C4-O5 11°; C3-C4-O6-H20 180°; N1-C2-C7-O8 162°; hydrogen bond N1-H···O5 2.23 Å | 1.1 |
| 3 | H15-N1-C2-C3 -72°; N1-C2-C3-C4 65°; C2-C3-C4-O5 5°; C3-C4-O6-H20 -179°; N1-C2-C7-O8 162° | 3.0 |
| 4 | H15-N1-C2-C3 -165°; N1-C2-C3-C4 160°; C2-C3-C4-O5 -4°; C3-C4-O6-H20 178°; N1-C2-C7-O8 26°; hydrogen bond N9-H···O5 2.09 Å | 8.3 |

N[C@H](CC(=O)O)C(=O)NCS:

| conformer | shape | relative energy (kJ/mol) |
| --- | --- | --- |
| 1 | H12-N1-C2-C3 79°; N1-C2-C3-C4 163°; C2-C3-C4-O5 -9°; C3-C4-O6-H17 179°; N1-C2-C7-O8 30°; hydrogen bond N9-H···O5 2.10 Å | 0.0 |
| 2 | H12-N1-C2-C3 -71°; N1-C2-C3-C4 166°; C2-C3-C4-O5 -36°; C3-C4-O6-H17 179°; N1-C2-C7-O8 148° | 0.3 |
| 3 | H12-N1-C2-C3 46°; N1-C2-C3-C4 -63°; C2-C3-C4-O5 11°; C3-C4-O6-H17 -180°; N1-C2-C7-O8 161°; hydrogen bond N1-H···O5 2.25 Å | 1.2 |
| 4 | H12-N1-C2-C3 -84°; N1-C2-C3-C4 -67°; C2-C3-C4-O5 -134°; C3-C4-O6-H17 -5°; N1-C2-C7-O8 -29°; hydrogen bond N1-H···O8 2.13 Å; hydrogen bond O6-H···N1 1.81 Å | 6.6 |
| 5 | H12-N1-C2-C3 41°; N1-C2-C3-C4 -61°; C2-C3-C4-O5 96°; C3-C4-O6-H17 7°; N1-C2-C7-O8 156°; hydrogen bond O6-H···O8 1.89 Å | 8.6 |

N[C@H](CCO)C(=O)NCCc1ccccc1:

| conformer | shape | relative energy (kJ/mol) |
| --- | --- | --- |
| 1 | H17-N1-C2-C3 55°; N1-C2-C3-C4 -53°; C2-C3-C4-O5 -50°; C3-C4-O5-H24 -38°; N1-C2-C6-O7 154°; hydrogen bond O5-H···O7 2.06 Å | 0.0 |
| 2 | H17-N1-C2-C3 172°; N1-C2-C3-C4 -60°; C2-C3-C4-O5 -94°; C3-C4-O5-H24 152°; N1-C2-C6-O7 -47°; hydrogen bond N8-H···O5 1.88 Å | 9.0 |
| 3 | H17-N1-C2-C3 -165°; N1-C2-C3-C4 61°; C2-C3-C4-O5 -70°; C3-C4-O5-H24 44°; N1-C2-C6-O7 23°; hydrogen bond O5-H···N1 1.97 Å | 14.1 |
| 4 | H17-N1-C2-C3 177°; N1-C2-C3-C4 -177°; C2-C3-C4-O5 -49°; C3-C4-O5-H24 77°; N1-C2-C6-O7 -161°; hydrogen bond O5-H···O7 2.00 Å | 15.2 |
| 5 | H17-N1-C2-C3 171°; N1-C2-C3-C4 -68°; C2-C3-C4-O5 44°; C3-C4-O5-H24 3°; N1-C2-C6-O7 -128°; hydrogen bond O5-H···N1 1.90 Å; hydrogen bond N8-H···O5 2.01 Å | 15.7 |

N[C@H](CCO)C(=O)NCOc1ccccc1:

| conformer | shape | relative energy (kJ/mol) |
| --- | --- | --- |
| 1 | H17-N1-C2-C3 32°; N1-C2-C3-C4 -69°; C2-C3-C4-O5 62°; C3-C4-O5-H24 -176°; N1-C2-C6-O7 169°; hydrogen bond N1-H···O5 2.09 Å; hydrogen bond N8-H···N1 2.10 Å | 0.0 |
| 2 | H17-N1-C2-C3 -44°; N1-C2-C3-C4 172°; C2-C3-C4-O5 -67°; C3-C4-O5-H24 147°; N1-C2-C6-O7 -157° | 3.4 |
| 3 | H17-N1-C2-C3 39°; N1-C2-C3-C4 61°; C2-C3-C4-O5 55°; C3-C4-O5-H24 64°; N1-C2-C6-O7 168°; hydrogen bond N8-H···N1 2.12 Å | 3.6 |
| 4 | H17-N1-C2-C3 -36°; N1-C2-C3-C4 -60°; C2-C3-C4-O5 -61°; C3-C4-O5-H24 -46°; N1-C2-C6-O7 -177° | 6.6 |
| 5 | H17-N1-C2-C3 52°; N1-C2-C3-C4 79°; C2-C3-C4-O5 -58°; C3-C4-O5-H24 -179°; N1-C2-C6-O7 159°; hydrogen bond N1-H···O5 2.27 Å | 12.4 |